Computed geometry and vibrations (isolated molecules, Å, at the energy minimum)

CS(=O)(=O)[C@@]1(NC(=O)c2ccc(NN)cn2)CCCSC1, C12H18N4O3S2:

39
CS(=O)(=O)[C@@]1(NC(=O)c2ccc(NN)cn2)CCCSC1
H -3.177 1.273 0.261
H -3.640 3.115 1.896
H -0.985 -3.971 -1.148
S 1.845 -2.895 1.026
C -2.647 2.703 1.795
H 2.974 -1.065 0.046
C -1.594 3.179 2.574
N -0.095 1.620 1.527
C -0.341 -3.250 -0.641
H 1.040 0.209 0.454
H 0.306 -4.656 0.877
H 2.965 -0.419 -4.329
S 1.768 -0.108 -2.394
N 0.461 -0.333 -0.176
C 2.334 -1.848 -0.358
O 2.795 0.693 -1.785
C 2.544 -1.127 -3.617
C 1.132 -1.230 -1.075
C -2.399 1.680 0.890
H 1.333 -4.620 -0.556
C 0.242 -2.309 -1.691
C -0.330 2.595 2.390
H 1.801 -1.750 -4.104
H 0.870 -2.894 -2.370
N -1.753 4.160 3.542
N -2.826 5.066 3.464
O 0.640 0.523 -3.013
H 3.339 -1.715 -3.168
O -1.729 -0.407 -0.879
C -0.841 0.066 -0.193
H -0.966 -2.687 0.050
C -1.116 1.167 0.788
C 0.739 -4.002 0.122
H 2.922 -2.435 -1.065
H -3.020 5.307 2.497
H -0.553 -1.842 -2.264
H -3.649 4.629 3.854
H 0.514 2.944 2.975
H -0.903 4.634 3.796

Harmonic vibrations (cm^-1): 19, 34, 41, 68, 75, 95, 106, 132, 134, 165, 199, 206, 221, 239, 259, 268, 280, 316, 320, 328, 330, 364, 368, 396, 426, 445, 463, 474, 510, 521, 541, 546, 579, 649, 656, 682, 697, 706, 735, 763, 787, 798, 839, 845, 856, 867, 886, 902, 920, 928, 936, 965, 967, 990, 996, 1025, 1034, 1073, 1104, 1116, 1132, 1174, 1175, 1191, 1211, 1226, 1261, 1280, 1302, 1318, 1320, 1322, 1331, 1336, 1347, 1358, 1368, 1387, 1392, 1409, 1460, 1462, 1468, 1470, 1487, 1491, 1508, 1526, 1572, 1631, 1640, 1693, 1752, 3032, 3033, 3049, 3051, 3064, 3105, 3116, 3117, 3148, 3153, 3164, 3185, 3201, 3223, 3456, 3534, 3568, 3606
Zero-point energy: 8.492 eV
Entropy at 298.15 K (vibrations below 60 cm^-1 counted as 60): 617.4 J/(mol K)
Rotational constants (GHz): 0.457, 0.144, 0.131

CS(=O)(=O)C1(Nc2ccccc2)COC1, C10H13NO3S:

28
CS(=O)(=O)C1(Nc2ccccc2)COC1
H -1.498 3.958 -2.768
C -1.632 1.810 -2.773
H 2.960 -0.767 0.834
H -0.739 -4.020 1.765
C -1.281 0.636 -2.129
H -0.127 -1.319 -1.049
C 0.723 -0.750 0.699
O 1.814 0.684 1.841
N -0.222 -0.580 -0.364
C 0.534 0.050 2.001
S 0.833 -2.523 0.986
H -0.107 4.016 -0.720
H 0.553 1.963 0.408
H 0.503 -0.554 2.908
C -0.499 0.663 -0.967
H -0.295 0.755 1.982
O 1.830 -2.747 1.989
C -0.445 3.070 -1.120
O 0.948 -3.147 -0.303
H -0.862 -2.464 2.628
H -1.615 -0.318 -2.516
H -2.233 1.763 -3.671
C -0.746 -2.938 1.658
C -0.075 1.895 -0.468
C -1.221 3.041 -2.269
H -1.519 -2.622 0.963
C 2.124 -0.091 0.665
H 2.293 0.535 -0.210

Harmonic vibrations (cm^-1): 41, 77, 84, 106, 138, 174, 184, 211, 251, 283, 300, 312, 331, 380, 420, 432, 509, 519, 523, 579, 602, 627, 693, 710, 760, 768, 798, 850, 856, 910, 920, 949, 975, 976, 986, 994, 1003, 1014, 1046, 1054, 1071, 1113, 1140, 1172, 1172, 1174, 1209, 1214, 1255, 1296, 1316, 1345, 1349, 1372, 1376, 1384, 1456, 1466, 1475, 1501, 1523, 1536, 1549, 1640, 1655, 3054, 3065, 3068, 3113, 3131, 3170, 3171, 3182, 3186, 3196, 3210, 3214, 3539
Zero-point energy: 6.100 eV
Entropy at 298.15 K (vibrations below 60 cm^-1 counted as 60): 486.4 J/(mol K)
Rotational constants (GHz): 1.165, 0.347, 0.297